Enthalpies of isomers, computed (isolated molecules, 298.15 K)

C14H29NSSi (±0.3 kcal/mol):

| isomer | relative enthalpy (kcal/mol) |
| --- | --- |
| C=C(C(C)C)[C@@H]1CCC[C@@H]([Si@@](C)(CN)CS)C1 | 2.3 |
| C=C(C(C)C)[C@@H]1CCC[C@H]([Si@](C)(CN)CS)C1 | 0.0 |
| C=C(C(C)C)[C@@H]1CCC[C@H]([Si@@](C)(CN)CS)C1 | 0.1 |
| C=C(C(C)C)[C@@H]1CCC[C@@H]([Si@](C)(CN)CS)C1 | 2.1 |

C11H16N2O (±0.2 kcal/mol):

| isomer | relative enthalpy (kcal/mol) |
| --- | --- |
| COc1ccc(/C=N/CN(C)C)cc1 | 0.0 |
| COc1ccc(/C=N\CN(C)C)cc1 | 5.5 |

C9H16S (±0.2 kcal/mol):

| isomer | relative enthalpy (kcal/mol) |
| --- | --- |
| C=CC[C@@H]1CC[C@@H](SC)C1 | 0.1 |
| C=CC[C@@H]1CC[C@H](SC)C1 | 0.0 |

C5H11NO (±0.3 kcal/mol):

| isomer | relative enthalpy (kcal/mol) |
| --- | --- |
| CC(C)CC(N)=O | 0.0 |
| CN(C)[C@@H]1CCO1 | 52.2 |
| C[C@@H]1O[C@H]1N(C)C | 51.9 |
| C/N=C/CCOC | 45.2 |
| CCC[C@@H](C)N=O | 65.8 |
| OCNCC1CC1 | 46.4 |

C18H13N3 (±0.9 kcal/mol):

| isomer | relative enthalpy (kcal/mol) |
| --- | --- |
| c1ccc2cc(Cc3ncc4ncccc4n3)ccc2c1 | 0.0 |
| C(#C[C@@H]1CCc2cnccc21)c1nccc2cccnc12 | 48.6 |
| C#Cc1ccccc1/C=N/c1c(C)ccc2nnccc12 | 74.7 |

C6H10N2O (±0.4 kcal/mol):

| isomer | relative enthalpy (kcal/mol) |
| --- | --- |
| C=C[C@@H](N=C=O)N(C)C | 6.0 |
| C#CCN(C=O)CCN | 26.1 |
| N#CCC[C@@H](N)[C@H]1CO1 | 14.9 |
| C#CCNC(=O)NCC | 10.5 |
| CCNCc1cocn1 | 0.0 |

C6H6ClNO (±0.19 kcal/mol):

| isomer | relative enthalpy (kcal/mol) |
| --- | --- |
| CC#C[C@@H]1NC(=O)[C@H]1Cl | 0.0 |
| CC#C[C@@H]1NC(=O)[C@@H]1Cl | 1.0 |

C7H11NO2 (±0.2 kcal/mol):

| isomer | relative enthalpy (kcal/mol) |
| --- | --- |
| C=CC/C=N\COC(C)=O | 3.0 |
| C=CC/C=N/COC(C)=O | 0.0 |